## Computed electron affinities of radicals (gas phase, 298.15 K, ±0.5 kcal/mol)

radical: anion; electron affinity (kcal/mol)
- [CH2]S(=O)n1cccc1: [CH2-]S(=O)n1cccc1; 58.2